Effects of one substituent, computed (isolated molecules, 298.15 K, ±2 kJ/mol)

**Bond dissociation enthalpy**

substituent,molecule,product,bond dissociation enthalpy (kJ/mol)
mercapto,C=CC(OC(=O)CS)C(N)=O,[CH]=C + NC(=O)[CH]OC(=O)CS,394.9
4-chlorophenyl,C=CC(OC(=O)Cc1ccc(Cl)cc1)C(N)=O,[CH]=C + NC(=O)[CH]OC(=O)Cc1ccc(Cl)cc1,398.2
4-aminophenyl,C=CC(OC(=O)Cc1ccc(N)cc1)C(N)=O,[CH]=C + NC(=O)[CH]OC(=O)Cc1ccc(N)cc1,398.8
methylthio,C=CC(OC(=O)CSC)C(N)=O,[CH]=C + CSCC(=O)O[CH]C(N)=O,400.6
methylsulfonyl,C=CC(OC(=O)CS(C)(=O)=O)C(N)=O,[CH]=C + CS(=O)(=O)CC(=O)O[CH]C(N)=O,405.8

substituent,molecule,product,bond dissociation enthalpy (kJ/mol)
acetamido,COP(=O)(OC)OCCNC(C)=O,COP(=O)(OC)OC[CH]NC(C)=O + [H],380.9
hydroxy,COP(=O)(OC)OCCO,COP(=O)(OC)OC[CH]O + [H],383.3
carbamoyl,COP(=O)(OC)OCCC(N)=O,COP(=O)(OC)OC[CH]C(N)=O + [H],400.0
acetoxy,COP(=O)(OC)OCCOC(C)=O,COP(=O)(OC)OC[CH]OC(C)=O + [H],419.5
H,CCOP(=O)(OC)OC,[CH2]COP(=O)(OC)OC + [H],432.3

**Proton affinity**

substituent,molecule,product,proton affinity (kJ/mol)
methylsulfonyl,CS(=O)(=O)c1nc(N)co1,CS(=O)(=O)c1[nH+]c(N)co1,870.7
chloro,Nc1coc(Cl)n1,Nc1coc(Cl)[nH+]1,872.7
H,Nc1cocn1,Nc1coc[nH+]1,885.9
phenyl,Nc1coc(-c2ccccc2)n1,Nc1coc(-c2ccccc2)[nH+]1,925.3
acetamido,CC(=O)Nc1nc(N)co1,CC(=O)Nc1[nH+]c(N)co1,942.8